Bonds broken and formed (calculated, isolated molecules, 298.15 K, bond dissociation enthalpies in kcal/mol, ±0.6 kcal/mol):

CC(C)(C)c1ccc(OP(=O)(O)O)cc1 + methane (C) → neopentane (CC(C)(C)C) + phenyl phosphate (O=P(O)(O)Oc1ccccc1): ΔH 2.7 kcal/mol
  broken: C-C in CC(C)(C)c1ccc(OP(=O)(O)O)cc1 99.0, C-H in methane (C) 104.7
  formed: C-C in neopentane (CC(C)(C)C) 87.6, C-H in phenyl phosphate (O=P(O)(O)Oc1ccccc1) 113.4

CS(=O)(=O)OCCC(F)F + bromine (BrBr) → FC(F)Br + CS(=O)(=O)OCCBr: ΔH 2.2 kcal/mol
  broken: C-C in CS(=O)(=O)OCCC(F)F 96.8, Br-Br in bromine (BrBr) 46.0
  formed: C-Br in FC(F)Br 70.0, C-Br in CS(=O)(=O)OCCBr 70.6

O=Cc1coc(C(=O)O)n1 + chloromethane (CCl) → Cc1coc(C(=O)O)n1 + O=CCl: ΔH -8.6 kcal/mol
  broken: C-C in O=Cc1coc(C(=O)O)n1 103.7, C-Cl in chloromethane (CCl) 83.6
  formed: C-C in Cc1coc(C(=O)O)n1 113.0, C-Cl in O=CCl 82.9

CC(C)C1CC(C=O)CCC1=O + ammonia (N) → CC(C)N + O=CC1CCC(=O)CC1: ΔH 8.3 kcal/mol
  broken: C-C in CC(C)C1CC(C=O)CCC1=O 78.8, N-H in ammonia (N) 107.2
  formed: C-N in CC(C)N 85.9, C-H in O=CC1CCC(=O)CC1 91.8

O=C(CC(=O)C1CO1)OC(F)(F)F + hydrogen bromide (Br) → O=C(Br)CC(=O)C1CO1 + OC(F)(F)F: ΔH 2.1 kcal/mol
  broken: C-O in O=C(CC(=O)C1CO1)OC(F)(F)F 102.7, Br-H in hydrogen bromide (Br) 87.2
  formed: C-Br in O=C(Br)CC(=O)C1CO1 68.3, O-H in OC(F)(F)F 119.5